Electron affinities of radicals (calculated, isolated molecules, 298.15 K, from a machine-learned potential, ±0.5 kcal/mol)

radical          anion             electron affinity (kcal/mol)
CSC=C[C](C=O)CF  CSC=C[C-](C=O)CF  52.3